# Geometry (computed, isolated molecules, Å, at the energy minimum)

## COCC(N)(O)O, C3H9NO3

Rotational constants (GHz): 4.607, 1.834, 1.754

16
COCC(N)(O)O C3H9NO3
C -1.3934 0.0928 -1.7691
O -0.0334 -0.2422 -1.5334
C 0.5567 0.4775 -0.4729
C 0.4203 -0.2631 0.8581
N 1.2414 0.2486 1.9204
O 0.8090 -1.5911 0.6881
O -0.9240 -0.1526 1.2432
H -1.4861 1.1571 -1.9982
H -1.7097 -0.4859 -2.6318
H -2.0180 -0.1460 -0.9103
H 1.6191 0.5583 -0.6996
H 0.1265 1.4786 -0.3830
H 2.2186 0.0791 1.7294
H 1.0865 1.2396 2.0427
H 0.4733 -1.8522 -0.1778
H -0.9866 -0.5984 2.0942

## COCC(O)(O)B(O)O, C3H9BO5

Rotational constants (GHz): 2.313, 1.197, 0.950

18
COCC(O)(O)B(O)O C3H9BO5
C -0.3997 -2.3755 -1.1811
O 0.1924 -1.2697 -0.5326
C -0.5730 -0.0931 -0.7005
C 0.1356 1.0661 -0.0174
O 1.3925 1.3112 -0.6212
O -0.7337 2.1600 -0.2024
B 0.4787 0.8037 1.5271
O 0.3748 1.8843 2.3464
O 0.8508 -0.4049 1.9996
H -1.3926 -2.5850 -0.7744
H -0.4886 -2.1889 -2.2540
H 0.2468 -3.2323 -1.0178
H -1.5699 -0.2186 -0.2663
H -0.6902 0.1378 -1.7672
H 1.2278 1.5530 -1.5382
H -0.5212 2.8138 0.4698
H 0.6272 1.6881 3.2508
H 0.8422 -1.0499 1.2793

## COCC(O)(O)C(F)F, C4H8F2O3

Rotational constants (GHz): 3.035, 1.033, 0.956

17
COCC(O)(O)C(F)F C4H8F2O3
C -1.7335 -0.4321 -1.6528
O -1.3597 -0.9731 -0.3908
C -0.8028 -0.0225 0.4900
C 0.7150 0.0149 0.3232
O 1.2199 -1.2799 0.2177
O 0.9996 0.7876 -0.8084
C 1.3893 0.6089 1.5551
F 2.6913 0.8603 1.2740
F 0.8074 1.7898 1.8743
H -2.1722 -1.2479 -2.2191
H -0.8733 -0.0288 -2.1837
H -2.4773 0.3557 -1.5200
H -1.0393 -0.3519 1.5014
H -1.2181 0.9721 0.3274
H 0.5567 -1.7776 -0.2784
H 1.9553 0.7805 -0.9244
H 1.3416 -0.0561 2.4146

## COCC(O)(O)C=O, C4H8O4

Rotational constants (GHz): 3.022, 1.468, 1.231

16
COCC(O)(O)C=O C4H8O4
C -1.7225 0.6345 -1.6951
O -0.8078 0.6761 -0.6229
C -0.2615 -0.5891 -0.3541
C 0.6499 -0.4374 0.8441
O 1.4642 -1.5901 0.8703
O -0.0636 -0.3042 2.0220
C 1.5678 0.7751 0.6721
O 1.6561 1.6236 1.5241
H -2.1046 1.6410 -1.8330
H -1.2342 0.3028 -2.6160
H -2.5527 -0.0411 -1.4727
H -1.0339 -1.3238 -0.1078
H 0.3194 -0.9587 -1.2064
H 1.7127 -1.7233 1.7894
H 0.2341 0.5228 2.4288
H 2.1766 0.7919 -0.2428

## COCC(O)(O)CB(O)O, C4H11BO5

Rotational constants (GHz): 2.478, 0.686, 0.649

21
COCC(O)(O)CB(O)O C4H11BO5
C 2.8733 0.4187 -1.5301
O 1.7169 0.4821 -0.7228
C 0.6536 -0.2705 -1.2650
C -0.5608 -0.0209 -0.3890
O -1.6404 -0.5353 -1.1052
O -0.7418 1.3931 -0.2744
C -0.4393 -0.6438 0.9963
B -1.6316 -0.2906 1.9761
O -2.3756 0.8413 1.8420
O -1.9278 -1.1620 2.9797
H 3.6336 1.0304 -1.0545
H 2.6699 0.8036 -2.5326
H 3.2350 -0.6092 -1.6121
H 0.4218 0.0623 -2.2812
H 0.8923 -1.3375 -1.2789
H -2.4270 -0.4843 -0.5555
H 0.1422 1.7723 -0.2043
H 0.4929 -0.2895 1.4466
H -0.3408 -1.7252 0.8943
H -2.0039 1.3968 1.1421
H -2.6427 -0.8317 3.5287

## COCC(O)(O)CCCO, C6H14O4

Rotational constants (GHz): 2.718, 0.711, 0.684

24
COCC(O)(O)CCCO C6H14O4
C 2.8592 -1.8122 -1.2839
O 1.7455 -1.3058 -0.5806
C 1.4788 0.0386 -0.9202
C 0.3145 0.4946 -0.0595
O 0.6679 0.2638 1.3087
O 0.2078 1.8638 -0.2550
C -0.9766 -0.2545 -0.4082
C -2.2734 0.3975 0.0690
C -2.3948 0.6436 1.5636
O -1.5323 1.6817 2.0187
H 2.6694 -1.8167 -2.3603
H 3.7517 -1.2127 -1.0856
H 3.0243 -2.8298 -0.9435
H 2.3410 0.6740 -0.6976
H 1.2256 0.1337 -1.9800
H 1.0971 -0.5984 1.3379
H -0.4758 2.1856 0.3509
H -0.8936 -1.2690 -0.0157
H -1.0231 -0.3388 -1.4957
H -2.4186 1.3494 -0.4463
H -3.1019 -0.2462 -0.2355
H -3.4088 0.9674 1.7929
H -2.2033 -0.2772 2.1207
H -0.6806 1.2674 2.2051